## Enthalpies of isomers (computed, isolated molecules, 298.15 K)

### C12H17NS (±0.2 kcal/mol)

isomer: relative enthalpy (kcal/mol)
- CSCN(C)/C=C\c1ccc(C)cc1: 4.3
- CSCN(C)/C=C/c1ccc(C)cc1: 0.0

### C7H15NSi (±0.19 kcal/mol)

- C=C(/C=C\N)[Si](C)(C)C: 0.5
- C=C(/C=C/N)[Si](C)(C)C: 0.0

### C7H7ClO2 (±0.5 kcal/mol)

- CC#CC(=O)/C=C/[C@@H](O)Cl: 48.9
- C#CCC(=O)CCC(=O)Cl: 31.3
- O=C(CCl)Cc1ccco1: 13.5
- O=C(O)[C@H]1C=C[C@H](Cl)C=C1: 1.3
- O[C@@H](Cl)Oc1ccccc1: 0.0

### C11H10F2O2 (±0.2 kcal/mol)

- O=C(/C=C\CF)OCc1ccc(F)cc1: 0.7
- O=C(/C=C/CF)OCc1ccc(F)cc1: 0.0